**Bond strengths, computed (isolated molecules, 298.15 K, some bonds left out, machine-learned potential, ±2 kJ/mol)**

CCc1cnc(CO)nc1

bond: radicals formed, bond dissociation enthalpy (kJ/mol)
C-C: [CH3] + [CH2]c1cnc(CO)nc1, 329
C-H: CCc1cnc([CH]O)nc1 + [H], 336
C-O: [CH2]c1ncc(CC)cn1 + [OH], 359
C-H: C[CH]c1cnc(CO)nc1 + [H], 369
C-C: CCc1cn[c]nc1 + [CH2]O, 420
C-H: [CH2]Cc1cnc(CO)nc1 + [H], 427
C-C: [CH2]C + OCc1nc[c]cn1, 440
C-H: CCc1[c]nc(CO)nc1 + [H], 444
O-H: CCc1cnc(C[O])nc1 + [H], 457

CC(=O)C(=O)C[SiH3]

C-C: C[C]=O + O=[C]C[SiH3], 309
C-Si: [CH2]C(=O)C(C)=O + [SiH3], 339
C-C: CC(=O)[C]=O + [CH2][SiH3], 349
C-C: [CH3] + O=[C]C(=O)C[SiH3], 356
Si-H: CC(=O)C(=O)C[SiH2] + [H], 385
C-H: CC(=O)C(=O)[CH][SiH3] + [H], 392
C-H: [CH2]C(=O)C(=O)C[SiH3] + [H], 398

COC(=O)c1coc([N+](=O)[O-])n1

C-N: COC(=O)c1co[c]n1 + O=[N+][O-], 283
C-O: [CH3] + [O]C(=O)c1coc([N+](=O)[O-])n1, 380
C-H: [CH2]OC(=O)c1coc([N+](=O)[O-])n1 + [H], 417
C-O: C[O] + O=[C]c1coc([N+](=O)[O-])n1, 427
C-C: CO[C]=O + O=[N+]([O-])c1n[c]co1, 468
C-H: COC(=O)c1[c]oc([N+](=O)[O-])n1 + [H], 516

O=[N+]([O-])C=CC(F)(F)F

C-N: O=[N+][O-] + [CH]=CC(F)(F)F, 287
C-C: [CH]=C[N+](=O)[O-] + F[C](F)F, 450
C-F: O=[N+]([O-])C=C[C](F)F + [F], 461
C-H: O=[N+]([O-])C=[C]C(F)(F)F + [H], 492
C-H: O=[N+]([O-])[C]=CC(F)(F)F + [H], 496

O=CC1CCCC(O)O1

C-C: [CH]=O + OC1CCC[CH]O1, 337
C-H: O=[C]C1CCCC(O)O1 + [H], 377
C-H: O=CC1CCC[C](O)O1 + [H], 396
C-O: O=CC1CCC[CH]O1 + [OH], 418
C-H: O=CC1C[CH]CC(O)O1 + [H], 419
C-H: O=CC1[CH]CCC(O)O1 + [H], 420
C-H: O=CC1CC[CH]C(O)O1 + [H], 424
O-H: [O]C1CCCC(C=O)O1 + [H], 444

ONc1ncc(Br)cn1

N-O: [OH] + [NH]c1ncc(Br)cn1, 246
O-H: [O]Nc1ncc(Br)cn1 + [H], 321
N-H: O[N]c1ncc(Br)cn1 + [H], 336
C-Br: ONc1nc[c]cn1 + [Br], 348
C-N: [NH]O + Brc1cn[c]nc1, 371
C-H: ONc1n[c]c(Br)cn1 + [H], 453